Calculated positions (Å), relaxed molecules. Atoms in no particular order

atom,x (Å),y (Å),z (Å)
C1,-0.558,-0.225,-1.195
N2,2.895,-0.360,-1.265
H3,0.337,-2.194,-1.071
N4,-0.090,1.061,0.912
O5,-0.893,-1.059,0.955
C6,-0.479,0.028,0.285
H7,0.338,-1.505,-2.693
C8,-0.827,-0.974,2.382
C9,1.837,-0.791,-1.437
Cl10,-0.955,3.120,-0.586
H11,-1.442,-0.154,2.739
C12,0.393,2.181,0.158
H13,1.063,1.910,-0.654
H14,0.889,2.874,0.826
H15,-1.555,-0.602,-1.416
H16,0.200,-0.812,2.702
H17,-1.200,-1.926,2.742
H18,-0.420,0.700,-1.748
C19,0.470,-1.274,-1.638

Bonds of each atom but hydrogen, with their lengths:
C1: C6 1.504, H15 1.089, H18 1.086, C19 1.534
N2: C9 1.155
N4: C6 1.269, C12 1.434
O5: C6 1.342, C8 1.431
C6: C1 1.504, N4 1.269, O5 1.342
C8: O5 1.431, H11 1.085, H16 1.088, H17 1.084
C9: N2 1.155, C19 1.464
Cl10: C12 1.803
C12: N4 1.434, Cl10 1.803, H13 1.087, H14 1.083
C19: C1 1.534, H3 1.089, H7 1.088, C9 1.464

Double bond: N4=C6
Triple bond: N2#C9

C6=N4 E: O5 and C12 on opposite sides

SMILES: CO/C(CCC#N)=N/CCl

Atoms in the order of the SMILES: C8, O5, C6, C1, C19, C9, N2, N4, C12, Cl10


atom,x (Å),y (Å),z (Å)
C1,1.019,-1.013,3.197
C2,-0.075,1.550,-1.072
H3,2.929,-1.197,-3.015
O4,-1.866,1.227,0.541
H5,1.616,0.363,-4.512
H6,-0.699,1.625,-1.956
H7,1.925,-1.430,3.599
H8,-3.739,-0.427,0.276
C9,-0.697,1.976,0.220
H10,-4.238,-2.145,1.929
C11,-2.972,-0.788,0.950
C12,1.877,0.596,-2.385
C13,1.043,0.710,-3.652
H14,0.036,1.903,1.030
H15,-2.496,-2.085,2.544
H16,0.737,1.737,-3.841
H17,0.035,0.056,4.893
C18,0.104,-0.279,3.876
H19,-1.178,-0.583,-0.174
C20,1.172,1.081,-1.152
H21,-1.046,3.006,0.165
H22,0.145,0.096,-3.578
H23,1.477,-1.504,-2.060
H24,2.774,1.213,-2.507
O25,-0.920,0.088,3.060
C26,-0.647,-0.424,1.828
C27,0.530,-1.101,1.854
C28,-3.247,-1.722,1.857
H29,1.744,1.009,-0.230
H30,2.950,-0.936,-1.269
C31,-1.625,-0.160,0.735
H32,0.989,-1.597,1.016
C33,2.340,-0.845,-2.168

Bonds of each atom but hydrogen, with their lengths:
C1: H7 1.075, C18 1.355, C27 1.432
C2: H6 1.085, C9 1.496, C20 1.335
O4: C9 1.425, C31 1.421
C9: C2 1.496, O4 1.425, H14 1.095, H21 1.089
C11: H8 1.083, C28 1.331, C31 1.502
C12: C13 1.521, C20 1.501, H24 1.096, C33 1.529
C13: H5 1.090, C12 1.521, H16 1.088, H22 1.090
C18: C1 1.355, H17 1.073, O25 1.360
C20: C2 1.335, C12 1.501, H29 1.087
O25: C18 1.360, C26 1.362
C26: O25 1.362, C27 1.358, C31 1.490
C27: C1 1.432, C26 1.358, H32 1.077
C28: H10 1.080, C11 1.331, H15 1.081
C31: O4 1.421, C11 1.502, H19 1.098, C26 1.490
C33: H3 1.090, C12 1.529, H23 1.091, H30 1.090

Double bonds: C2=C20, C11=C28
Aromatic bonds: C1:C18, C1:C27, C18:O25, O25:C26, C26:C27

C31 [C@@H]: H19, O4, C26 clockwise seen from C11
C2=C20 E: C9 and C12 on opposite sides

SMILES: C=C[C@@H](OC/C=C/C(C)C)c1ccco1

Atoms in the order of the SMILES: C28, C11, C31, O4, C9, C2, C20, C12, C13, C33, C26, C27, C1, C18, O25


atom,x (Å),y (Å),z (Å)
H1,0.578,-2.840,-2.598
H2,-0.501,-3.411,-1.315
H3,-0.446,0.573,1.854
H4,0.120,1.074,-1.128
O5,1.044,1.504,3.512
C6,-0.642,-0.856,-0.555
H7,-1.306,-1.276,0.202
H8,1.026,-2.172,0.240
H9,-0.706,-0.702,-2.733
C10,-0.523,0.642,-0.353
C11,-1.868,1.340,-0.466
H12,1.521,1.768,4.309
H13,-2.080,-1.636,-2.114
C14,0.662,-1.677,-0.657
H15,1.466,-1.072,-1.079
C16,-0.022,-2.534,-1.746
C17,0.066,0.971,0.986
C18,1.169,1.704,1.159
C19,1.749,2.011,2.478
C20,-1.036,-1.387,-1.950
H21,1.719,2.117,0.325
O22,2.757,2.653,2.634
O23,-2.924,0.765,-0.523
H24,-1.822,2.444,-0.482

Bonds of each atom but hydrogen, with their lengths:
O5: H12 0.966, C19 1.350
C6: H7 1.091, C10 1.516, C14 1.544, C20 1.544
C10: H4 1.096, C6 1.516, C11 1.520, C17 1.499
C11: C10 1.520, O23 1.204, H24 1.105
C14: C6 1.544, H8 1.087, H15 1.091, C16 1.545
C16: H1 1.086, H2 1.088, C14 1.545, C20 1.544
C17: H3 1.083, C10 1.499, C18 1.336
C18: C17 1.336, C19 1.473, H21 1.081
C19: O5 1.350, C18 1.473, O22 1.205
C20: C6 1.544, H9 1.091, H13 1.086, C16 1.544
O22: C19 1.205
O23: C11 1.204

Double bonds: C11=O23, C17=C18, C19=O22

C10 [C@@H]: H4, C17, C6 clockwise seen from C11
C17=C18 E: C10 and C19 on opposite sides

SMILES: O=C[C@@H](/C=C/C(=O)O)C1CCC1

Atoms in the order of the SMILES: O23, C11, C10, C17, C18, C19, O22, O5, C6, C14, C16, C20


atom,x (Å),y (Å),z (Å)
H1,2.128,0.976,3.992
C2,0.875,-1.121,0.128
H3,0.381,0.423,3.766
H4,-1.845,-1.506,-0.834
H5,0.029,-2.754,-2.692
C6,0.199,1.005,1.092
H7,-2.582,-0.427,-2.041
H8,-0.493,3.015,1.466
H9,1.210,-1.374,1.126
N10,-2.361,2.161,-0.927
C11,0.374,-1.820,-2.236
C12,1.284,0.836,3.335
H13,-0.642,0.543,1.625
N14,0.602,0.227,-0.068
H15,1.074,-3.078,-0.541
C16,0.790,-2.072,-0.814
C17,1.346,1.158,2.045
C18,-1.430,2.290,-0.253
C19,-1.892,-1.252,-1.896
C20,-0.253,2.388,0.610
H21,1.217,-1.455,-2.825
H22,2.261,1.554,1.616
H23,-2.236,-2.129,-2.453
H24,0.040,0.380,-0.898
H25,0.556,2.861,0.052
O26,-0.632,-0.825,-2.378

Bonds of each atom but hydrogen, with their lengths:
C2: H9 1.083, N14 1.389, C16 1.341
C6: H13 1.098, N14 1.454, C17 1.499, C20 1.533
N10: C18 1.157
C11: H5 1.095, C16 1.503, H21 1.091, O26 1.422
C12: H1 1.079, H3 1.082, C17 1.331
N14: C2 1.389, C6 1.454, H24 1.014
C16: C2 1.341, C11 1.503, H15 1.080
C17: C6 1.499, C12 1.331, H22 1.085
C18: N10 1.157, C20 1.463
C19: H4 1.093, H7 1.085, H23 1.094, O26 1.415
C20: C6 1.533, H8 1.088, C18 1.463, H25 1.091
O26: C11 1.422, C19 1.415

Double bonds: C2=C16, C12=C17
Triple bond: N10#C18

C6 [C@@H]: H13, C20, N14 clockwise seen from C17
C2=C16 Z: N14 and C11 on the same side

SMILES: C=C[C@@H](CC#N)N/C=C\COC

Atoms in the order of the SMILES: C12, C17, C6, C20, C18, N10, N14, C2, C16, C11, O26, C19


atom,x (Å),y (Å),z (Å)
C1,0.208,0.771,0.159
H2,0.046,0.995,3.361
O3,1.140,0.598,-0.856
H4,1.406,-0.195,1.571
H5,0.976,-1.871,-2.146
H6,-1.293,1.180,2.215
S7,0.590,0.429,-2.348
S8,-1.097,-1.092,3.032
H9,-1.610,-0.702,4.204
O10,1.729,0.595,-3.174
H11,-0.291,-1.469,-3.341
C12,0.103,-1.260,-2.350
C13,0.480,0.333,1.382
C14,-0.465,0.541,2.514
H15,-0.686,1.306,-0.129
H16,-0.669,-1.403,-1.598
O17,-0.568,1.242,-2.500

Bonds of each atom but hydrogen, with their lengths:
C1: O3 1.389, C13 1.327, H15 1.081
O3: C1 1.389, S7 1.599
S7: O3 1.599, O10 1.417, C12 1.758, O17 1.423
S8: H9 1.337, C14 1.826
O10: S7 1.417
C12: H5 1.085, S7 1.758, H11 1.087, H16 1.087
C13: C1 1.327, H4 1.083, C14 1.489
C14: H2 1.088, H6 1.088, S8 1.826, C13 1.489
O17: S7 1.423

Double bonds: C1=C13, S7=O10, S7=O17

C1=C13 E: O3 and C14 on opposite sides

SMILES: CS(=O)(=O)O/C=C/CS

Atoms in the order of the SMILES: C12, S7, O10, O17, O3, C1, C13, C14, S8


atom,x (Å),y (Å),z (Å)
H1,-0.716,-2.266,-0.656
N2,1.438,0.284,-4.673
H3,-2.109,0.644,2.617
C4,0.497,-0.637,-1.421
C5,-0.076,-0.767,-2.816
H6,2.057,0.015,-0.173
H7,2.230,0.441,-1.968
H8,-2.310,1.400,1.035
C9,-0.336,0.556,1.376
C10,0.765,-0.186,-3.860
H11,-0.232,-1.823,-3.049
C12,-1.611,1.246,1.856
C13,-0.673,-0.787,0.803
H14,0.125,1.167,0.598
H15,-1.380,2.217,2.294
H16,0.886,1.381,2.963
H17,-1.292,-1.414,1.440
C18,0.653,0.407,2.532
H19,-1.057,-0.294,-2.860
H20,1.582,-0.057,2.206
C21,1.656,-0.019,-1.175
C22,-0.325,-1.289,-0.389
H23,0.228,-0.217,3.320

Bonds of each atom but hydrogen, with their lengths:
N2: C10 1.155
C4: C5 1.514, C21 1.336, C22 1.472
C5: C4 1.514, C10 1.461, H11 1.093, H19 1.090
C9: C12 1.527, C13 1.499, H14 1.091, C18 1.529
C10: N2 1.155, C5 1.461
C12: H3 1.091, H8 1.089, C9 1.527, H15 1.090
C13: C9 1.499, H17 1.087, C22 1.339
C18: C9 1.529, H16 1.090, H20 1.088, H23 1.091
C21: C4 1.336, H6 1.080, H7 1.082
C22: H1 1.086, C4 1.472, C13 1.339

Double bonds: C4=C21, C13=C22
Triple bond: N2#C10

C22=C13 Z: C4 and C9 on the same side

SMILES: C=C(/C=C\C(C)C)CC#N

Atoms in the order of the SMILES: C21, C4, C22, C13, C9, C18, C12, C5, C10, N2


atom,x (Å),y (Å),z (Å)
H1,-3.021,-3.272,-0.774
H2,-1.691,0.772,-0.271
C3,0.672,3.584,-0.433
O4,1.604,1.159,-0.732
H5,0.379,3.293,-1.444
H6,-1.120,-4.057,0.607
H7,0.159,4.504,-0.167
H8,1.522,-0.920,-0.871
C9,0.478,0.278,1.287
H10,2.967,-0.261,-0.059
C11,0.814,1.403,0.350
H12,0.034,0.748,2.163
H13,0.487,-2.433,1.534
C14,-0.493,-0.720,0.692
C15,-1.250,-3.002,0.411
H16,-3.302,-0.852,-1.207
C17,-2.473,-1.201,-0.608
H18,1.380,-0.242,1.610
C19,2.243,-0.105,-0.859
H20,2.767,-0.072,-1.810
C21,-0.344,-2.084,0.933
H22,1.747,3.771,-0.447
C23,-1.567,-0.286,-0.084
N24,0.327,2.558,0.540
C25,-2.317,-2.562,-0.364

Bonds of each atom but hydrogen, with their lengths:
C3: H5 1.092, H7 1.086, H22 1.091, N24 1.455
O4: C11 1.362, C19 1.422
C9: C11 1.502, H12 1.089, C14 1.514, H18 1.090
C11: O4 1.362, C9 1.502, N24 1.268
C14: C9 1.514, C21 1.393, C23 1.394
C15: H6 1.081, C21 1.391, C25 1.390
C17: H16 1.081, C23 1.390, C25 1.391
C19: O4 1.422, H8 1.088, H10 1.090, H20 1.086
C21: H13 1.083, C14 1.393, C15 1.391
C23: H2 1.082, C14 1.394, C17 1.390
N24: C3 1.455, C11 1.268
C25: H1 1.081, C15 1.390, C17 1.391

Double bond: C11=N24
Aromatic bonds: C14:C21, C14:C23, C15:C21, C15:C25, C17:C23, C17:C25

N24=C11 Z: C3 and O4 on the same side

SMILES: C/N=C(/Cc1ccccc1)OC

Atoms in the order of the SMILES: C3, N24, C11, C9, C14, C21, C15, C25, C17, C23, O4, C19


atom,x (Å),y (Å),z (Å)
C1,-0.796,-0.478,0.155
H2,-0.997,-0.735,1.194
N3,1.070,0.907,-2.384
F4,1.379,-1.400,1.715
F5,1.622,-1.952,-0.354
F6,2.872,-0.424,0.509
H7,-0.013,1.724,0.981
C8,1.648,-0.928,0.502
O9,0.787,1.187,0.995
H10,-0.818,-1.393,-0.439
C11,0.910,0.557,-1.293
H12,-1.685,0.731,-1.408
C13,0.609,0.131,0.097
F14,-1.873,1.629,0.379
C15,-1.865,0.448,-0.373
H16,-2.850,-0.002,-0.278

Bonds of each atom but hydrogen, with their lengths:
C1: H2 1.089, H10 1.091, C13 1.532, C15 1.510
N3: C11 1.157
F4: C8 1.329
F5: C8 1.335
F6: C8 1.324
C8: F4 1.329, F5 1.335, F6 1.324, C13 1.538
O9: H7 0.964, C13 1.398
C11: N3 1.157, C13 1.485
C13: C1 1.532, C8 1.538, O9 1.398, C11 1.485
F14: C15 1.400
C15: C1 1.510, H12 1.088, F14 1.400, H16 1.087

Triple bond: N3#C11

SMILES: N#C[C@@](O)(CCF)C(F)(F)F

Atoms in the order of the SMILES: N3, C11, C13, O9, C1, C15, F14, C8, F6, F4, F5